**Conformers (calculated, gas phase, atoms numbered as in the SMILES, hydrogens last, from a machine-learned potential, ±0.004 eV)**

C[C@H](Br)[C@]1(C)CC[C@H](F)S[C@H]1Br

| conformer | shape | relative energy (eV) |
| --- | --- | --- |
| 1 | C1-C2-C4-C5 -175°; C2 on C4 equatorial; C5 on C4 axial; F9 on C8 axial; Br12 on C11 equatorial | 0.000 |
| 2 | C1-C2-C4-C5 64°; C2 on C4 axial; C5 on C4 equatorial; F9 on C8 equatorial; Br12 on C11 axial | 0.070 |
| 3 | C1-C2-C4-C5 -47°; C2 on C4 equatorial; C5 on C4 axial; F9 on C8 axial; Br12 on C11 equatorial | 0.121 |
| 4 | C1-C2-C4-C5 177° | 0.191 |
| 5 | C1-C2-C4-C5 -60° | 0.257 |

C[C@H](Br)[C@]1(C)CC[C@H](F)S[C@@H]1Br

| conformer | shape | relative energy (eV) |
| --- | --- | --- |
| 1 | C1-C2-C4-C5 56°; C2 on C4 equatorial; C5 on C4 axial; F9 on C8 axial; Br12 on C11 axial | 0.000 |
| 2 | C1-C2-C4-C5 59° | 0.196 |
| 3 | C1-C2-C4-C5 -172° | 0.228 |
| 4 | C1-C2-C4-C5 153°; C2 on C4 equatorial; C5 on C4 axial; F9 on C8 axial; Br12 on C11 axial | 0.267 |

C[C@H](Br)[C@@]1(C)CC[C@H](F)S[C@H]1Br

| conformer | shape | relative energy (eV) |
| --- | --- | --- |
| 1 | C1-C2-C4-C5 62°; C2 on C4 equatorial; C5 on C4 axial; F9 on C8 equatorial; Br12 on C11 axial | 0.000 |
| 2 | C1-C2-C4-C5 58° | 0.058 |
| 3 | C1-C2-C4-C5 -159°; C2 on C4 equatorial; C5 on C4 axial; F9 on C8 equatorial; Br12 on C11 axial | 0.153 |
| 4 | C1-C2-C4-C5 -64° | 0.226 |
| 5 | C1-C2-C4-C5 -173° | 0.274 |

C[C@H]1[C@H](CN)[C@H]2OCO[C@H](C(=O)N3C[C@@H]3Br)[C@@]2(O)C[C@H]1O

| conformer | shape | relative energy (eV) |
| --- | --- | --- |
| 1 | C2-C3-C4-N5 169°; C3-C4-N5-H29 171°; O9-C10-C11-O12 -120°; C10-C11-N13-C14 -145°; C10-C17-O18-H38 -58°; hydrogen bond O18-H···O12 1.98 Å; hydrogen bond O21-H···O7 1.95 Å | 0.000 |
| 2 | C2-C3-C4-N5 -63°; C3-C4-N5-H29 81°; O9-C10-C11-O12 -13°; C10-C11-N13-C14 84°; C10-C17-O18-H38 -155°; hydrogen bond O18-H···N5 1.81 Å | 0.217 |
| 3 | C2-C3-C4-N5 -62°; C3-C4-N5-H29 164°; O9-C10-C11-O12 -112°; C10-C11-N13-C14 159°; C10-C17-O18-H38 46°; hydrogen bond O18-H···O12 1.85 Å | 0.220 |
| 4 | C2-C3-C4-N5 -66°; C3-C4-N5-H29 -162°; O9-C10-C11-O12 -1°; C10-C11-N13-C14 107°; C10-C17-O18-H38 -153°; hydrogen bond O18-H···N5 1.83 Å | 0.230 |
| 5 | C2-C3-C4-N5 58°; C3-C4-N5-H29 70°; O9-C10-C11-O12 -92°; C10-C11-N13-C14 -135°; C10-C17-O18-H38 53°; hydrogen bond O18-H···O12 1.99 Å | 0.255 |

C[C@H]1[C@H](CN)[C@H]2OCO[C@H](C(=O)N3C[C@@H]3Br)[C@@]2(O)C[C@@H]1O

| conformer | shape | relative energy (eV) |
| --- | --- | --- |
| 1 | C2-C3-C4-N5 -62°; C3-C4-N5-H29 93°; O9-C10-C11-O12 103°; C10-C11-N13-C14 -171°; C10-C17-O18-H38 -143°; hydrogen bond O18-H···N5 1.81 Å | 0.000 |
| 2 | C2-C3-C4-N5 -65°; C3-C4-N5-H29 85°; O9-C10-C11-O12 -91°; C10-C11-N13-C14 -46°; C10-C17-O18-H38 -119°; hydrogen bond O18-H···N5 1.87 Å | 0.051 |
| 3 | C2-C3-C4-N5 -56°; C3-C4-N5-H29 -161°; O9-C10-C11-O12 170°; C10-C11-N13-C14 151°; C10-C17-O18-H38 -177° | 0.170 |
| 4 | C2-C3-C4-N5 -67°; C3-C4-N5-H29 -172°; O9-C10-C11-O12 0°; C10-C11-N13-C14 96°; C10-C17-O18-H38 -171°; hydrogen bond O18-H···N5 1.87 Å | 0.210 |
| 5 | C2-C3-C4-N5 -56°; C3-C4-N5-H29 -160°; O9-C10-C11-O12 -12°; C10-C11-N13-C14 154°; C10-C17-O18-H38 -174° | 0.309 |

C[C@H]1[C@@H](CN)[C@H]2OCO[C@H](C(=O)N3C[C@H]3Br)[C@]2(O)C[C@H]1O

| conformer | shape | relative energy (eV) |
| --- | --- | --- |
| 1 | C2-C3-C4-N5 61°; C3-C4-N5-H29 -168°; O9-C10-C11-O12 -46°; C10-C11-N13-C14 -77°; C10-C17-O18-H38 -142°; hydrogen bond N5-H···O18 2.24 Å; hydrogen bond O18-H···O21 1.88 Å; hydrogen bond O21-H···N5 1.78 Å | 0.000 |
| 2 | C2-C3-C4-N5 62°; C3-C4-N5-H29 73°; O9-C10-C11-O12 151°; C10-C11-N13-C14 63°; C10-C17-O18-H38 -140°; hydrogen bond N5-H···O18 2.20 Å; hydrogen bond O18-H···O21 1.88 Å; hydrogen bond O21-H···N5 1.79 Å | 0.034 |
| 3 | C2-C3-C4-N5 68°; C3-C4-N5-H29 -73°; O9-C10-C11-O12 -64°; C10-C11-N13-C14 145°; C10-C17-O18-H38 137°; hydrogen bond N5-H···O21 2.22 Å; hydrogen bond O18-H···N5 1.72 Å; hydrogen bond O21-H···O18 2.00 Å | 0.038 |
| 4 | C2-C3-C4-N5 147°; C3-C4-N5-H29 171°; O9-C10-C11-O12 -16°; C10-C11-N13-C14 -72°; C10-C17-O18-H38 94°; hydrogen bond O18-H···N5 1.79 Å; hydrogen bond O21-H···O18 1.92 Å | 0.078 |
| 5 | C2-C3-C4-N5 56°; C3-C4-N5-H29 -165°; O9-C10-C11-O12 -28°; C10-C11-N13-C14 -77°; C10-C17-O18-H38 -142°; hydrogen bond N5-H···O18 2.17 Å; hydrogen bond O18-H···O21 1.88 Å; hydrogen bond O21-H···N5 1.80 Å | 0.082 |